Computed vibrations (gas phase, harmonic)

F[C@]12CCCC[C@H]1[C@@H](Sc1ccccn1)CC2, C14H18FNS

Frequencies (harmonic, cm-1): 24, 38, 58, 108, 118, 161, 175, 190, 219, 279, 300, 323, 346, 391, 405, 443, 448, 462, 486, 491, 543, 602, 610, 627, 740, 746, 765, 770, 795, 810, 838, 869, 888, 895, 923, 942, 968, 980, 980, 991, 1000, 1006, 1025, 1048, 1063, 1076, 1087, 1112, 1127, 1137, 1154, 1169, 1171, 1199, 1203, 1239, 1250, 1272, 1279, 1290, 1298, 1309, 1311, 1320, 1330, 1355, 1373, 1379, 1385, 1389, 1395, 1450, 1478, 1489, 1491, 1493, 1497, 1506, 1512, 1603, 1630, 3016, 3024, 3029, 3038, 3054, 3072, 3080, 3081, 3083, 3089, 3095, 3104, 3115, 3129, 3175, 3188, 3202, 3216
Zero-point energy: 780 kJ/mol
Entropy at 298.15 K (vibrations below 60 cm^-1 counted as 60): 508.9 J/(mol K)
Rotational constants (GHz): 0.840, 0.251, 0.243

F[C@]12CCCC[C@@H]1[C@H](Sc1ccccn1)CC2, C14H18FNS

Frequencies (harmonic, cm-1): 30, 38, 51, 106, 154, 168, 176, 194, 222, 271, 308, 326, 353, 375, 404, 439, 457, 462, 488, 495, 542, 625, 629, 658, 710, 739, 746, 769, 770, 825, 840, 859, 887, 891, 931, 938, 946, 966, 979, 999, 1006, 1013, 1031, 1063, 1071, 1086, 1089, 1110, 1114, 1138, 1153, 1171, 1182, 1188, 1189, 1239, 1254, 1273, 1276, 1283, 1296, 1309, 1317, 1325, 1340, 1347, 1373, 1380, 1390, 1393, 1402, 1449, 1480, 1486, 1492, 1493, 1496, 1503, 1508, 1602, 1631, 3005, 3013, 3035, 3045, 3054, 3056, 3068, 3078, 3083, 3095, 3106, 3109, 3117, 3127, 3174, 3187, 3202, 3217
Zero-point energy: 780 kJ/mol
Entropy at 298.15 K (vibrations below 60 cm^-1 counted as 60): 505.8 J/(mol K)
Rotational constants (GHz): 0.868, 0.270, 0.237

F[C@]12CCCC[C@H]1CCN2, C8H14FN

Frequencies (harmonic, cm-1): 74, 157, 176, 253, 310, 339, 344, 436, 445, 470, 538, 623, 674, 751, 779, 809, 858, 874, 880, 927, 942, 947, 972, 1027, 1052, 1072, 1077, 1092, 1122, 1172, 1182, 1211, 1232, 1259, 1270, 1291, 1303, 1316, 1334, 1350, 1375, 1386, 1391, 1395, 1405, 1465, 1488, 1491, 1495, 1500, 1506, 1540, 3018, 3029, 3041, 3042, 3045, 3068, 3073, 3078, 3079, 3086, 3088, 3098, 3125, 3581
Zero-point energy: 567 kJ/mol
Entropy at 298.15 K (vibrations below 60 cm^-1 counted as 60): 379.5 J/(mol K)
Rotational constants (GHz): 2.014, 1.316, 1.054

F[C@]12CCCC[C@@H]1CCN2, C8H14FN

Frequencies (harmonic, cm-1): 98, 164, 192, 247, 306, 333, 361, 440, 466, 485, 547, 617, 640, 718, 784, 808, 850, 856, 888, 903, 938, 950, 963, 1017, 1058, 1078, 1092, 1120, 1146, 1160, 1181, 1213, 1240, 1261, 1263, 1272, 1299, 1309, 1346, 1358, 1375, 1385, 1391, 1399, 1417, 1464, 1485, 1493, 1494, 1501, 1507, 1537, 3017, 3032, 3043, 3046, 3047, 3051, 3072, 3079, 3085, 3090, 3092, 3104, 3125, 3576
Zero-point energy: 567 kJ/mol
Entropy at 298.15 K (vibrations below 60 cm^-1 counted as 60): 375.9 J/(mol K)
Rotational constants (GHz): 2.340, 1.240, 1.006